Computed effects of one substituent (isolated molecules, 298.15 K, ±2 kJ/mol)

**Bond dissociation enthalpy**

substituent	molecule	product	bond dissociation enthalpy (kJ/mol)
hydroxy	COCC(CO)(OC)OC	COCC([O])(CO)OC + [CH3]	326.7
dimethylphosphino	COCC(CP(C)C)(OC)OC	COCC([O])(CP(C)C)OC + [CH3]	331.2
H	COCC(C)(OC)OC	COCC(C)([O])OC + [CH3]	336.6
carbamoyl	COCC(CC(N)=O)(OC)OC	COCC([O])(CC(N)=O)OC + [CH3]	339.1
fluoromethyl	COCC(CCF)(OC)OC	COCC([O])(CCF)OC + [CH3]	340.0
methoxycarbonyl	COCC(CC(=O)OC)(OC)OC	COCC([O])(CC(=O)OC)OC + [CH3]	340.3
methylsulfonyl	COCC(CS(C)(=O)=O)(OC)OC	COCC([O])(CS(C)(=O)=O)OC + [CH3]	347.2

substituent	molecule	product	bond dissociation enthalpy (kJ/mol)
isopropenyl	C=C(C)C(CC=O)CCCl	C=C(C)[CH]CC=O + [CH2]CCl	315.9
tert-butyl	CC(C)(C)C(CC=O)CCCl	CC(C)(C)[CH]CC=O + [CH2]CCl	357.0
ethyl	CCC(CC=O)CCCl	CC[CH]CC=O + [CH2]CCl	362.9
propargyl	C#CCC(CC=O)CCCl	C#CC[CH]CC=O + [CH2]CCl	368.9
fluoromethyl	O=CCC(CF)CCCl	O=CC[CH]CF + [CH2]CCl	372.2
bromo	O=CCC(Br)CCCl	O=CC[CH]Br + [CH2]CCl	373.2
H	O=CCCCCCl	[CH2]CC=O + [CH2]CCl	373.5

**Hydrolysis of the C(=O)-N bond with O**

substituent	molecule	product	reaction enthalpy (kJ/mol)
chloro	O=CCNC(=O)OCCl	NCC=O + O=C(O)OCCl	32.1
dimethylamino	CN(C)COC(=O)NCC=O	CN(C)COC(=O)O + NCC=O	32.6
aminomethyl	NCCOC(=O)NCC=O	NCC=O + NCCOC(=O)O	33.2
tert-butyl	CC(C)(C)COC(=O)NCC=O	CC(C)(C)COC(=O)O + NCC=O	33.5
fluoro	O=CCNC(=O)OCF	NCC=O + O=C(O)OCF	33.7
isopropyl	CC(C)COC(=O)NCC=O	CC(C)COC(=O)O + NCC=O	34.3
cyclopropyl	O=CCNC(=O)OCC1CC1	NCC=O + O=C(O)OCC1CC1	34.5
acetoxy	CC(=O)OCOC(=O)NCC=O	CC(=O)OCOC(=O)O + NCC=O	34.5
phenyl	O=CCNC(=O)OCc1ccccc1	NCC=O + O=C(O)OCc1ccccc1	35.2
methylthio	CSCOC(=O)NCC=O	CSCOC(=O)O + NCC=O	35.4
ethynyl	C#CCOC(=O)NCC=O	C#CCOC(=O)O + NCC=O	36.3
hydroxy	O=CCNC(=O)OCO	NCC=O + O=C(O)OCO	37.3
acetyl	CC(=O)COC(=O)NCC=O	CC(=O)COC(=O)O + NCC=O	37.6
formyl	O=CCNC(=O)OCC=O	NCC=O + O=CCOC(=O)O	37.7
hydroxymethyl	O=CCNC(=O)OCCO	NCC=O + O=C(O)OCCO	37.9
carboxy	O=CCNC(=O)OCC(=O)O	NCC=O + O=C(O)COC(=O)O	38.1
trifluoromethyl	O=CCNC(=O)OCC(F)(F)F	NCC=O + O=C(O)OCC(F)(F)F	39.5
cyano	N#CCOC(=O)NCC=O	N#CCOC(=O)O + NCC=O	40.0
methylsulfonyl	CS(=O)(=O)COC(=O)NCC=O	CS(=O)(=O)COC(=O)O + NCC=O	42.4
nitro	O=CCNC(=O)OC[N+](=O)[O-]	NCC=O + O=C(O)OC[N+](=O)[O-]	42.6